# Isomers (computed, isolated molecules, 298.15 K)

## C9H12N2 (±0.2 kcal/mol)

{"isomer": "NC/C=C/c1ccc(N)cc1", "delta_h_relative_to_the_lowest_isomer_listed_kcal_per_mol": 0.0}
{"isomer": "NC/C=C\\c1ccc(N)cc1", "delta_h_relative_to_the_lowest_isomer_listed_kcal_per_mol": 2.1}

## C12H18N4S (±0.3 kcal/mol)

{"isomer": "C1C[C@H]2CC[C@@]3(Cc4nnns4)NCC[C@]23C1", "delta_h_relative_to_the_lowest_isomer_listed_kcal_per_mol": 15.1}
{"isomer": "C1C[C@H]2CC[C@@]3(Cc4nnns4)NCC[C@@]23C1", "delta_h_relative_to_the_lowest_isomer_listed_kcal_per_mol": 9.1}
{"isomer": "C1C[C@H]2CC[C@]3(Cc4nnns4)NCC[C@@]23C1", "delta_h_relative_to_the_lowest_isomer_listed_kcal_per_mol": 61.4}
{"isomer": "C1C[C@H]2CC[C@]3(Cc4nnns4)NCC[C@]23C1", "delta_h_relative_to_the_lowest_isomer_listed_kcal_per_mol": 0.0}

## C17H25N3O3S (±1 kcal/mol)

{"isomer": "COC(=O)[C@H]1CCCCN[C@@]2(Cc3ncccc3OC)SCN[C@H]12", "delta_h_relative_to_the_lowest_isomer_listed_kcal_per_mol": 8.0}
{"isomer": "COc1cnc(C)nc1C(=O)O[C@H]1CCCC[C@H]2CSCC[C@@H]2N1", "delta_h_relative_to_the_lowest_isomer_listed_kcal_per_mol": 0.0}
{"isomer": "CN[C@H](/C=C\\c1cccc(NO)c1)SC1(/C(O)=N/O)CCCCC1", "delta_h_relative_to_the_lowest_isomer_listed_kcal_per_mol": 67.1}
{"isomer": "COc1ccncc1NC(=O)[C@H]1CCCCN[C@H]2[C@H]1OC[C@H]2SC", "delta_h_relative_to_the_lowest_isomer_listed_kcal_per_mol": 8.8}
{"isomer": "NCN(C(=O)N[C@H]1CC[C@H]1CC(=O)[C@H]1CCCOC1)c1cccs1", "delta_h_relative_to_the_lowest_isomer_listed_kcal_per_mol": 7.7}
{"isomer": "C=Cc1nnc(S(=O)(=O)CCC)c2c1C[C@H](C(=O)CN(C)C)CC2", "delta_h_relative_to_the_lowest_isomer_listed_kcal_per_mol": 41.3}

## C9H16S (±0.2 kcal/mol)

{"isomer": "S[C@H]1CCC[C@H](C2CC2)C1", "delta_h_relative_to_the_lowest_isomer_listed_kcal_per_mol": 3.1}
{"isomer": "S[C@H]1CCC[C@@H](C2CC2)C1", "delta_h_relative_to_the_lowest_isomer_listed_kcal_per_mol": 0.0}

## C7H11BrO (±0.4 kcal/mol)

{"isomer": "C=C(C)C[C@H](Br)[C@H]1CO1", "delta_h_relative_to_the_lowest_isomer_listed_kcal_per_mol": 14.7}
{"isomer": "CC#C[C@H](Br)CCOC", "delta_h_relative_to_the_lowest_isomer_listed_kcal_per_mol": 25.9}
{"isomer": "C#CC[C@H](Br)CCCO", "delta_h_relative_to_the_lowest_isomer_listed_kcal_per_mol": 18.8}
{"isomer": "O=CCC[C@H](Br)C1CC1", "delta_h_relative_to_the_lowest_isomer_listed_kcal_per_mol": 0.0}
{"isomer": "CC#CCC[C@H](Br)OC", "delta_h_relative_to_the_lowest_isomer_listed_kcal_per_mol": 19.8}

## C5H11FO3 (±0.19 kcal/mol)

{"isomer": "OCC[C@H](O)[C@@H](O)CF", "delta_h_relative_to_the_lowest_isomer_listed_kcal_per_mol": 0.0}
{"isomer": "OCC[C@H](O)[C@H](O)CF", "delta_h_relative_to_the_lowest_isomer_listed_kcal_per_mol": 0.0}

## C14H20O (±0.2 kcal/mol)

{"isomer": "CC(C)[C@H]1CC[C@@H](Oc2ccccc2)C1", "delta_h_relative_to_the_lowest_isomer_listed_kcal_per_mol": 0.0}
{"isomer": "CC(C)[C@H]1CC[C@H](Oc2ccccc2)C1", "delta_h_relative_to_the_lowest_isomer_listed_kcal_per_mol": 0.2}

## C10H16FN9O2 (±0.3 kcal/mol)

{"isomer": "C[C@H](Cn1nccc1N)[C@](O)(/C(F)=C/N)N(O)c1nnn[nH]1", "delta_h_relative_to_the_lowest_isomer_listed_kcal_per_mol": 0.0}
{"isomer": "C[C@H](Cn1nccc1N)[C@@](O)(/C(F)=C\\N)N(O)c1nnn[nH]1", "delta_h_relative_to_the_lowest_isomer_listed_kcal_per_mol": 7.2}
{"isomer": "C[C@H](Cn1nccc1N)[C@](O)(/C(F)=C\\N)N(O)c1nnn[nH]1", "delta_h_relative_to_the_lowest_isomer_listed_kcal_per_mol": 6.4}
{"isomer": "C[C@H](Cn1nccc1N)[C@@](O)(/C(F)=C/N)N(O)c1nnn[nH]1", "delta_h_relative_to_the_lowest_isomer_listed_kcal_per_mol": 4.6}